# Enthalpies of isomers, computed (isolated molecules, 298.15 K)

## C8H13N5OS2 (±0.7 kcal/mol)

isomer                                    ΔH relative to the lowest isomer listed (kcal/mol)
NC(=O)[C@@H]1CCN[C@H]1SCNc1ncns1          0.0
C1N[C@@H]2O[C@H](Sc3nnn[nH]3)CC[C@H]2CS1  47.8

## C10H14Cl2N6O4 (±0.3 kcal/mol)

isomer                                                   ΔH relative to the lowest isomer listed (kcal/mol)
O=CCO[C@@H]1C[C@@](Cl)(NC(=O)[C@H](Cl)CNO)c2[nH]nnc2N1   0.7
O=CCO[C@@H]1C[C@](Cl)(NC(=O)[C@@H](Cl)CNO)c2[nH]nnc2N1   0.0
O=CCO[C@@H]1C[C@](Cl)(NC(=O)[C@H](Cl)CNO)c2[nH]nnc2N1    1.0
O=CCO[C@@H]1C[C@@](Cl)(NC(=O)[C@@H](Cl)CNO)c2[nH]nnc2N1  0.8